**Reaction thermochemistry (computed, isolated molecules, 298.15 K, ±0.02 eV)**

reaction,type,reaction enthalpy (eV)
C[N+]([O-])=CC(C)(C)Cl = C=C(C)C=[N+](C)[O-] + Cl,reverse of the addition of hydrogen chloride to the C=C bond,0.557